Calculated conformers (isolated molecules, atoms numbered as in the SMILES, hydrogens last, ±0.1 kcal/mol):

**O=C(O)C/C=C\C=N/S**

| conformer | shape | relative energy (kcal/mol) |
| --- | --- | --- |
| 1 | O1-C2-O3-H10 0°; O1-C2-C4-C5 8°; C2-C4-C5-C6 154°; C5-C6-C7-N8 179°; C7-N8-S9-H16 -179° | 0.00 |
| 2 | O1-C2-O3-H10 1°; O1-C2-C4-C5 -109°; C2-C4-C5-C6 94°; C5-C6-C7-N8 176°; C7-N8-S9-H16 178° | 0.68 |
| 3 | O1-C2-O3-H10 -1°; O1-C2-C4-C5 72°; C2-C4-C5-C6 115°; C5-C6-C7-N8 176°; C7-N8-S9-H16 179° | 0.76 |

**O=C(O)C/C=C\C=N\S**

| conformer | shape | relative energy (kcal/mol) |
| --- | --- | --- |
| 1 | O1-C2-O3-H10 179°; O1-C2-C4-C5 -104°; C2-C4-C5-C6 -97°; C5-C6-C7-N8 31°; C7-N8-S9-H16 -173°; hydrogen bond O3-H···N8 1.82 Å | 0.00 |
| 2 | O1-C2-O3-H10 1°; O1-C2-C4-C5 13°; C2-C4-C5-C6 147°; C5-C6-C7-N8 180°; C7-N8-S9-H16 179° | 0.41 |
| 3 | O1-C2-O3-H10 1°; O1-C2-C4-C5 -99°; C2-C4-C5-C6 82°; C5-C6-C7-N8 178°; C7-N8-S9-H16 179° | 0.74 |
| 4 | O1-C2-O3-H10 0°; O1-C2-C4-C5 -2°; C2-C4-C5-C6 -171°; C5-C6-C7-N8 -7°; C7-N8-S9-H16 178° | 1.07 |

**CN[C@]1(/C=N/[C@H]2C[C@@H]3CCCCC[C@H]3S2)CCCN1**

| conformer | shape | relative energy (kcal/mol) |
| --- | --- | --- |
| 1 | C1-N2-C3-C4 -173°; N2-C3-C4-N5 134°; C4-N5-C6-C7 -118°; hydrogen bond N19-H···N5 2.14 Å | 0.00 |
| 2 | C1-N2-C3-C4 -176°; N2-C3-C4-N5 134°; C4-N5-C6-C7 140°; hydrogen bond N19-H···N5 2.15 Å | 0.83 |
| 3 | C1-N2-C3-C4 -175°; N2-C3-C4-N5 132°; C4-N5-C6-C7 -117°; hydrogen bond N19-H···N5 2.15 Å | 0.89 |
| 4 | C1-N2-C3-C4 -56°; N2-C3-C4-N5 136°; C4-N5-C6-C7 138°; hydrogen bond N19-H···N5 2.16 Å | 1.67 |
| 5 | C1-N2-C3-C4 160°; N2-C3-C4-N5 -20°; C4-N5-C6-C7 -115° | 2.22 |

**CN[C@]1(/C=N/[C@@H]2C[C@@H]3CCCCC[C@H]3S2)CCCN1**

| conformer | shape | relative energy (kcal/mol) |
| --- | --- | --- |
| 1 | C1-N2-C3-C4 -67°; N2-C3-C4-N5 137°; C4-N5-C6-C7 -133°; hydrogen bond N19-H···N5 2.15 Å | 0.00 |
| 2 | C1-N2-C3-C4 -71°; N2-C3-C4-N5 129°; C4-N5-C6-C7 -131°; hydrogen bond N19-H···N5 2.22 Å | 1.61 |
| 3 | C1-N2-C3-C4 160°; N2-C3-C4-N5 -24°; C4-N5-C6-C7 -131°; hydrogen bond N2-H···N5 2.17 Å | 2.91 |
| 4 | C1-N2-C3-C4 160°; N2-C3-C4-N5 -27°; C4-N5-C6-C7 -136°; hydrogen bond N2-H···N5 2.18 Å | 2.98 |
| 5 | C1-N2-C3-C4 55°; N2-C3-C4-N5 132°; C4-N5-C6-C7 -129°; hydrogen bond N19-H···N5 2.13 Å | 3.42 |